Computed geometry (isolated molecules, Å, at the energy minimum)

40
C13H25NO
C 2.24 -2.04 0.04
H -2.99 3.91 3.05
H 0.56 -0.31 0.75
H -1.40 -0.59 -0.19
C 1.32 0.14 0.10
H -2.41 -0.16 -1.56
N 1.04 -2.70 0.54
H -1.92 4.00 0.78
C -2.16 1.42 -0.11
H 0.96 -4.79 0.19
C 1.62 -3.68 -1.54
H -0.75 3.72 2.06
H -0.10 3.16 -0.72
H -2.42 2.26 3.26
H 1.13 -2.95 1.51
C -1.09 2.03 0.80
C 0.73 -3.85 -0.32
C -1.59 3.27 1.53
H -3.62 2.63 2.02
H -2.48 2.19 -0.82
H -0.83 1.28 1.56
H 1.51 1.54 -1.47
H 3.46 -3.74 -0.41
H -0.33 -3.87 -0.58
C 0.16 2.36 -0.02
H -3.04 1.14 0.46
C -2.72 3.00 2.52
C -1.64 0.22 -0.89
H -0.67 1.32 -2.46
H 3.48 -2.50 -1.68
C 0.70 1.18 -0.82
H 1.83 -4.62 -2.04
C -0.39 0.58 -1.70
H 2.89 -1.77 0.88
H 1.15 -3.00 -2.26
H 0.93 2.76 0.64
H -0.01 -0.30 -2.22
H 2.08 0.61 0.74
C 2.86 -3.01 -0.95
O 1.92 -0.87 -0.69
SMILES: CC[C@H]1CCC[C@H](CO[C@@H]2CCCN2)C1